Deprotonation enthalpies (computed, gas phase, 298.15 K, machine-learned potential, ±0.4 kcal/mol)

N#CCC=O:

| ion formed | atom | deprotonation enthalpy (kcal/mol) |
| --- | --- | --- |
| N#C[CH-]C=O | C | 333.0 |

C=C(C)C1CCC(=O)N1:

| ion formed | atom | deprotonation enthalpy (kcal/mol) |
| --- | --- | --- |
| C=C(C)C1CCC(=O)[N-]1 | N | 358.7 |
| C=C(C)C1C[CH-]C(=O)N1 | C | 374.1 |